Reaction enthalpies from bond strengths, computed (isolated molecules, 298.15 K, bond dissociation enthalpies in kJ/mol, from a machine-learned potential, ±2 kJ/mol):

O=CC1CC2SCOC12 + chlorine, ClCl → O=CC1(Cl)CC2SCOC21 + hydrogen chloride, Cl: ΔH -125.6 kJ/mol
  broken: C-H in O=CC1CC2SCOC12 381.9, Cl-Cl in chlorine, ClCl 242.0
  formed: C-Cl in O=CC1(Cl)CC2SCOC21 318.4, H-Cl in hydrogen chloride, Cl 431.1

O=CC1CCC(Cl)N1 + hydrogen chloride, Cl → ClC1CCC(Cl)N1 + formaldehyde, C=O: ΔH 46.7 kJ/mol
  broken: C-C in O=CC1CCC(Cl)N1 319.0, Cl-H in hydrogen chloride, Cl 431.1
  formed: C-Cl in ClC1CCC(Cl)N1 334.9, C-H in formaldehyde, C=O 368.5